**Bond lengths and angles, calculated (gas phase, atoms numbered as in the SMILES, hydrogens last)**

**NCc1c(OCCNO)nsc1OC(F)(F)F**

bond	length (Å)
N1-C2	1.471
C2-C3	1.493
C3:C4	1.429
C4-O5	1.335
O5-C6	1.434
C6-C7	1.516
C7-N8	1.460
N8-O9	1.434
C4:N10	1.307
N10:S11	1.654
S11:C12	1.723
C12-O13	1.376
O13-C14	1.357
C14-F15	1.327
C14-F16	1.316
C14-F17	1.331
C12:C3	1.359
N1-H18	1.013
N1-H19	1.012
C2-H20	1.092
C2-H21	1.089
C6-H22	1.086
C6-H23	1.090
C7-H24	1.092
C7-H25	1.093
N8-H26	1.012
O9-H27	0.972

angle	value (degrees)
N1-C2-C3	109.9
C2-C3-C4	124.4
C2-C3-C12	127.8
C4-C3-C12	107.7
C3-C4-O5	118.2
C3-C4-N10	118.2
O5-C4-N10	123.6
C4-O5-C6	117.0
O5-C6-C7	111.7
C6-C7-N8	110.8
C7-N8-O9	107.8
C4-N10-S11	109.4
N10-S11-C12	93.7
S11-C12-O13	125.4

**CS(=O)(=O)CN(C=O)CS(C)(=O)=O**

bond	length (Å)
C1-S2	1.761
S2=O3	1.435
S2=O4	1.436
S2-C5	1.836
C5-N6	1.434
N6-C7	1.375
C7=O8	1.209
N6-C9	1.436
C9-S10	1.793
S10-C11	1.758
S10=O12	1.431
S10=O13	1.441
C1-H14	1.085
C1-H15	1.088
C1-H16	1.087
C5-H17	1.087
C5-H18	1.090
C7-H19	1.097
C9-H20	1.087
C9-H21	1.090
C11-H22	1.088
C11-H23	1.086
C11-H24	1.087

angle	value (degrees)
C1-S2-O3	108.0
C1-S2-O4	109.0
C1-S2-C5	106.1
O3-S2-O4	120.1
O3-S2-C5	105.4
O4-S2-C5	107.3
S2-C5-N6	113.7
C5-N6-C7	119.7
C5-N6-C9	121.9
C7-N6-C9	118.3
N6-C7-O8	123.7
N6-C9-S10	114.4
C9-S10-C11	104.5
C9-S10-O12	106.6

**FC[C@H]1CC[C@H]1Cl**

bond	length (Å)
F1-C2	1.390
C2-C3	1.507
C3-C4	1.549
C4-C5	1.549
C5-C6	1.532
C6-Cl7	1.782
C6-C3	1.541
C2-H8	1.088
C2-H9	1.090
C3-H10	1.088
C4-H11	1.087
C4-H12	1.087
C5-H13	1.086
C5-H14	1.087
C6-H15	1.086

angle	value (degrees)
F1-C2-C3	108.7
C2-C3-C4	112.4
C2-C3-C6	113.6
C4-C3-C6	86.9
C3-C4-C5	88.9
C4-C5-C6	87.2
C5-C6-Cl7	118.2
C5-C6-C3	89.9
Cl7-C6-C3	118.8

**O=CC1([C@H](O)[C@H]2CCC[C@H]([N+](=O)[O-])C2)CC1**

bond	length (Å)
O1=C2	1.210
C2-C3	1.489
C3-C4	1.509
C4-O5	1.425
C4-C6	1.525
C6-C7	1.528
C7-C8	1.524
C8-C9	1.523
C9-C10	1.521
C10-N11	1.522
N11=O12	1.221
N11-O13	1.220
C10-C14	1.519
C3-C15	1.521
C15-C16	1.487
C16-C3	1.511
C14-C6	1.529
C2-H17	1.101
C4-H18	1.100
O5-H19	0.960
C6-H20	1.093
C7-H21	1.096
C7-H22	1.088
C8-H23	1.090
C8-H24	1.094
C9-H25	1.093
C9-H26	1.087
C10-H27	1.090
C14-H28	1.095
C14-H29	1.087
C15-H30	1.079
C15-H31	1.081
C16-H32	1.080
C16-H33	1.080

angle	value (degrees)
O1-C2-C3	123.0
C2-C3-C4	117.7
C2-C3-C15	114.6
C2-C3-C16	115.7
C4-C3-C15	117.1
C4-C3-C16	119.7
C15-C3-C16	58.7
C3-C4-O5	110.1
C3-C4-C6	114.8
O5-C4-C6	106.2
C4-C6-C7	110.9
C4-C6-C14	111.4
C7-C6-C14	110.6
C6-C7-C8	111.2

**O=CC1([C@H](O)[C@H]2CCC[C@@H]([N+](=O)[O-])C2)CC1**

bond	length (Å)
O1=C2	1.213
C2-C3	1.473
C3-C4	1.513
C4-O5	1.418
C4-C6	1.534
C6-C7	1.528
C7-C8	1.524
C8-C9	1.525
C9-C10	1.519
C10-N11	1.503
N11=O12	1.222
N11-O13	1.222
C10-C14	1.520
C3-C15	1.513
C15-C16	1.484
C16-C3	1.522
C14-C6	1.528
C2-H17	1.106
C4-H18	1.095
O5-H19	0.963
C6-H20	1.095
C7-H21	1.088
C7-H22	1.096
C8-H23	1.090
C8-H24	1.093
C9-H25	1.091
C9-H26	1.090
C10-H27	1.088
C14-H28	1.093
C14-H29	1.091
C15-H30	1.079
C15-H31	1.081
C16-H32	1.079
C16-H33	1.080

angle	value (degrees)
O1-C2-C3	124.2
C2-C3-C4	117.2
C2-C3-C15	116.6
C2-C3-C16	113.0
C4-C3-C15	120.2
C4-C3-C16	117.8
C15-C3-C16	58.6
C3-C4-O5	110.2
C3-C4-C6	114.7
O5-C4-C6	110.7
C4-C6-C7	109.8
C4-C6-C14	112.2
C7-C6-C14	110.1
C6-C7-C8	111.8

**O=CC1([C@H](O)[C@@H]2CCC[C@H]([N+](=O)[O-])C2)CC1**

bond	length (Å)
O1=C2	1.212
C2-C3	1.473
C3-C4	1.513
C4-O5	1.419
C4-C6	1.533
C6-C7	1.528
C7-C8	1.526
C8-C9	1.525
C9-C10	1.519
C10-N11	1.502
N11=O12	1.222
N11-O13	1.222
C10-C14	1.519
C3-C15	1.512
C15-C16	1.485
C16-C3	1.522
C14-C6	1.529
C2-H17	1.107
C4-H18	1.095
O5-H19	0.964
C6-H20	1.095
C7-H21	1.096
C7-H22	1.090
C8-H23	1.090
C8-H24	1.094
C9-H25	1.090
C9-H26	1.091
C10-H27	1.088
C14-H28	1.089
C14-H29	1.093
C15-H30	1.079
C15-H31	1.081
C16-H32	1.080
C16-H33	1.079

angle	value (degrees)
O1-C2-C3	124.3
C2-C3-C4	117.2
C2-C3-C15	116.5
C2-C3-C16	112.8
C4-C3-C15	120.3
C4-C3-C16	117.8
C15-C3-C16	58.6
C3-C4-O5	110.1
C3-C4-C6	114.3
O5-C4-C6	110.9
C4-C6-C7	113.4
C4-C6-C14	109.1
C7-C6-C14	109.9
C6-C7-C8	111.2